Calculated enthalpies of homolysis of OC=C(O)CC(F)F (gas phase, 298.15 K, from a machine-learned potential, ±1.9 kJ/mol)

bond: radicals formed, enthalpy of homolysis (kJ/mol)
- O-H: [O]C=C(O)CC(F)F + [H], 305
- O-H: [O]C(=CO)CC(F)F + [H], 310
- C-C: [CH2]C(O)=CO + F[CH]F, 335
- C-H: OC=C(O)[CH]C(F)F + [H], 360
- C-H: OC=C(O)C[C](F)F + [H], 430
- C-C: O[C]=CO + [CH2]C(F)F, 448
- C-O: [OH] + [CH]=C(O)CC(F)F, 461
- C-O: OC=[C]CC(F)F + [OH], 464
- C-H: O[C]=C(O)CC(F)F + [H], 472
- C-F: OC=C(O)C[CH]F + [F], 510